**Tautomers (calculated, isolated molecules, 298.15 K, ±0.7 kcal/mol)**

tautomer A	tautomer B	ΔH (A to B) (kcal/mol)	ΔG (A to B) (kcal/mol)
C=C(O)C1C=c2cccc(OC(C)=O)c2=N1	CC(=O)Oc1cccc2cc(C(C)=O)[nH]c12	-44.5	-45.5
CC(=O)Oc1cccc2c1=NC(=C(C)O)C=2	CC(=O)Oc1cccc2cc(C(C)=O)[nH]c12	-22.7	-23.3
CC(=O)Oc1cccc2c1=NC(C(C)=O)C=2	CC(=O)Oc1cccc2cc(C(C)=O)[nH]c12	-32.3	-32.6
C=C(O)Oc1cccc2c1=NC(C(C)=O)C=2	CC(=O)Oc1cccc2cc(C(C)=O)[nH]c12	-55.9	-57.2
C=C(O)Oc1cccc2cc(C(C)C)[nH]c12	CC(=O)Oc1cccc2cc(C(C)C)[nH]c12	-24.5	-24.7
CC(=O)Oc1cccc2c1=NC(=C(N)O)C=2	CC(=O)Oc1cccc2cc(C(N)=O)[nH]c12	-24.3	-25.2
C=C(O)Oc1cccc2c1=NC(=C(N)O)C=2	CC(=O)Oc1cccc2cc(C(N)=O)[nH]c12	-47.8	-49.8
CC(=O)Oc1cccc2cc(C(=N)O)[nH]c12	CC(=O)Oc1cccc2cc(C(N)=O)[nH]c12	-12.9	-13.8
C=C(O)Oc1cccc2c1=NC(C(N)=O)C=2	CC(=O)Oc1cccc2cc(C(N)=O)[nH]c12	-52.2	-53.9
C=C(O)Oc1cccc2cc(C)[nH]c12	CC(=O)Oc1cccc2cc(C)[nH]c12	-25.5	-25.9
C=C(O)Oc1cccc2c1=NC(C=O)C=2	CC(=O)Oc1cccc2cc(C=O)[nH]c12	-58.2	-58.7
CC(=O)Oc1cccc2c1=NC(C=O)C=2	CC(=O)Oc1cccc2cc(C=O)[nH]c12	-34.3	-33.9
CC(=O)Oc1cccc2c1=NC(=CO)C=2	CC(=O)Oc1cccc2cc(C=O)[nH]c12	-23.3	-23.6
C=C(O)Oc1cccc2c1=NC(=CO)C=2	CC(=O)Oc1cccc2cc(C=O)[nH]c12	-49.5	-50.3
C=C(O)Oc1cccc2cc(CO)[nH]c12	CC(=O)Oc1cccc2cc(CO)[nH]c12	-23.9	-24.5
C=C(O)Oc1cccc2cc(Cl)[nH]c12	CC(=O)Oc1cccc2cc(Cl)[nH]c12	-24.6	-24.9
CC(=O)Oc1cccc2c1N=C(N)C2	CC(=O)Oc1cccc2cc(N)[nH]c12	-0.5	-0.3
C=C(O)Oc1cccc2cc(N)[nH]c12	CC(=O)Oc1cccc2cc(N)[nH]c12	-26.1	-26.5
C=C(O)Oc1cccc2c1NC(=N)C2	CC(=O)Oc1cccc2cc(N)[nH]c12	-27.0	-27.2
CC(=O)Oc1cccc2c1NC(=N)C2	CC(=O)Oc1cccc2cc(N)[nH]c12	-2.7	-2.6
C=C(O)Oc1cccc2cc(S(C)(=O)=O)[nH]c12	CC(=O)Oc1cccc2cc(S(C)(=O)=O)[nH]c12	-24.5	-25.0
CC(=O)Oc1cccc2c1NC(=S)C2	CC(=O)Oc1cccc2cc(S)[nH]c12	1.0	0.7
C=C(O)Oc1cccc2c1NC(=S)C2	CC(=O)Oc1cccc2cc(S)[nH]c12	-22.7	-23.6
C=C(O)Oc1cccc2c1N=C(S)C2	CC(=O)Oc1cccc2cc(S)[nH]c12	-29.6	-30.9
CC(=O)Oc1cccc2c1N=C(S)C2	CC(=O)Oc1cccc2cc(S)[nH]c12	-5.6	-5.8
C=C(O)C1C=c2cccc(Br)c2=N1	CC(=O)c1cc2cccc(Br)c2[nH]1	-48.0	-48.4
CC(O)=C1C=c2cccc(Br)c2=N1	CC(=O)c1cc2cccc(Br)c2[nH]1	-23.6	-24.2
CC(=O)C1C=c2cccc(Br)c2=N1	CC(=O)c1cc2cccc(Br)c2[nH]1	-35.4	-35.4
C=C(O)c1cc2cccc(Br)c2[nH]1	CC(=O)c1cc2cccc(Br)c2[nH]1	-13.9	-14.6
C=C(O)c1cc2cccc(C(C)(C)C)c2[nH]1	CC(=O)c1cc2cccc(C(C)(C)C)c2[nH]1	-14.8	-15.5
CC(O)=C1C=c2cccc(C(C)(C)C)c2=N1	CC(=O)c1cc2cccc(C(C)(C)C)c2[nH]1	-21.7	-22.4
C=C(O)C1C=c2cccc(C(C)(C)C)c2=N1	CC(=O)c1cc2cccc(C(C)(C)C)c2[nH]1	-44.5	-45.1
CC(=O)C1C=c2cccc(C(C)(C)C)c2=N1	CC(=O)c1cc2cccc(C(C)(C)C)c2[nH]1	-31.6	-31.9